# Bond dissociation enthalpy by substituent, calculated (gas phase, 298.15 K, from a machine-learned potential, ±0.018 eV)

substituent: molecule; product; bond dissociation enthalpy (eV)
phenyl: C=CC(C)Cc1ccccc1; C=C[CH]C + [CH2]c1ccccc1; 2.684
dimethylamino: C=CC(C)CN(C)C; C=C[CH]C + [CH2]N(C)C; 2.829
amino: C=CC(C)CN; C=C[CH]C + [CH2]N; 2.914
acetyl: C=CC(C)CC(C)=O; C=C[CH]C + [CH2]C(C)=O; 2.957
mercapto: C=CC(C)CS; C=C[CH]C + [CH2]S; 2.961
carboxy: C=CC(C)CC(=O)O; C=C[CH]C + [CH2]C(=O)O; 3.045
tert-butyl: C=CC(C)CC(C)(C)C; C=C[CH]C + [CH2]C(C)(C)C; 3.116
chloro: C=CC(C)CCl; C=C[CH]C + [CH2]Cl; 3.163
methyl: C=CC(C)CC; C=C[CH]C + [CH2]C; 3.170
aminomethyl: C=CC(C)CCN; C=C[CH]C + [CH2]CN; 3.204
H: C=CC(C)C; C=C[CH]C + [CH3]; 3.208
benzyl: C=CC(C)CCc1ccccc1; C=C[CH]C + [CH2]Cc1ccccc1; 3.243

fluoro: OCc1cccc(OCF)c1; OCc1c[c]ccc1 + [O]CF; 4.265
acetoxy: CC(=O)OCOc1cccc(CO)c1; CC(=O)OC[O] + OCc1c[c]ccc1; 4.318
methylthio: CSCOc1cccc(CO)c1; CSC[O] + OCc1c[c]ccc1; 4.332
carbamoyl: NC(=O)COc1cccc(CO)c1; NC(=O)C[O] + OCc1c[c]ccc1; 4.368
acetyl: CC(=O)COc1cccc(CO)c1; CC(=O)C[O] + OCc1c[c]ccc1; 4.376
nitro: O=[N+]([O-])COc1cccc(CO)c1; [O]C[N+](=O)[O-] + OCc1c[c]ccc1; 4.394
amino: NCOc1cccc(CO)c1; NC[O] + OCc1c[c]ccc1; 4.399
formyl: O=CCOc1cccc(CO)c1; [O]CC=O + OCc1c[c]ccc1; 4.408
carboxy: O=C(O)COc1cccc(CO)c1; [O]CC(=O)O + OCc1c[c]ccc1; 4.429
isopropyl: CC(C)COc1cccc(CO)c1; CC(C)C[O] + OCc1c[c]ccc1; 4.431
aminomethyl: NCCOc1cccc(CO)c1; NCC[O] + OCc1c[c]ccc1; 4.432
cyano: N#CCOc1cccc(CO)c1; N#CC[O] + OCc1c[c]ccc1; 4.453

formyl: CSCC=O; CS[CH]C=O + [H]; 3.599
4-chlorophenyl: CSCc1ccc(Cl)cc1; CS[CH]c1ccc(Cl)cc1 + [H]; 3.620
isopropenyl: C=C(C)CSC; C=C(C)[CH]SC + [H]; 3.643
acetyl: CSCC(C)=O; CS[CH]C(C)=O + [H]; 3.682
mercapto: CSCS; CS[CH]S + [H]; 3.913
2-hydroxyethyl: CSCCCO; CS[CH]CCO + [H]; 4.015
phenoxy: CSCOc1ccccc1; CS[CH]Oc1ccccc1 + [H]; 4.037
bromo: CSCBr; CS[CH]Br + [H]; 4.041
methoxy: COCSC; CO[CH]SC + [H]; 4.051
H: CSC (dimethyl sulfide); [CH2]SC + [H]; 4.053
difluoromethyl: CSCC(F)F; CS[CH]C(F)F + [H]; 4.076
trifluoromethoxy: CSCOC(F)(F)F; CS[CH]OC(F)(F)F + [H]; 4.108